# Conformers of COC(=O)CSCF, computed (isolated molecules, atoms numbered as in the SMILES, hydrogens last, ±0.1 kcal/mol)

| conformer | shape | energy above the lowest (kcal/mol) |
| --- | --- | --- |
| 1 | C1-O2-C3-O4 -2°; O2-C3-C5-S6 -96°; C3-C5-S6-C7 -74°; C5-S6-C7-F8 -73° | 0.00 |
| 2 | C1-O2-C3-O4 -1°; O2-C3-C5-S6 152°; C3-C5-S6-C7 74°; C5-S6-C7-F8 70° | 0.65 |
| 3 | C1-O2-C3-O4 0°; O2-C3-C5-S6 172°; C3-C5-S6-C7 69°; C5-S6-C7-F8 68° | 0.76 |
| 4 | C1-O2-C3-O4 -5°; O2-C3-C5-S6 -77°; C3-C5-S6-C7 -50°; C5-S6-C7-F8 83° | 1.12 |
| 5 | C1-O2-C3-O4 0°; O2-C3-C5-S6 172°; C3-C5-S6-C7 180°; C5-S6-C7-F8 69° | 2.19 |